Vibrations, computed (isolated molecules, harmonic)

C[C@H](c1ccccn1)[C@]1(C)CC[C@H](S(N)(=O)=O)N1, C12H19N3O2S

Vibrational wavenumbers, cm⁻¹: 45, 62, 84, 92, 99, 140, 186, 220, 226, 236, 244, 263, 278, 294, 305, 314, 341, 369, 406, 415, 433, 445, 492, 509, 530, 542, 592, 622, 643, 658, 686, 703, 757, 763, 795, 810, 832, 869, 904, 908, 918, 951, 961, 982, 1007, 1011, 1015, 1018, 1042, 1068, 1080, 1082, 1117, 1123, 1139, 1156, 1164, 1172, 1187, 1212, 1239, 1248, 1258, 1284, 1304, 1311, 1327, 1341, 1348, 1362, 1386, 1390, 1409, 1419, 1459, 1471, 1487, 1495, 1501, 1506, 1507, 1516, 1519, 1598, 1618, 1643, 3035, 3047, 3068, 3074, 3083, 3085, 3113, 3117, 3120, 3122, 3128, 3134, 3169, 3192, 3213, 3218, 3400, 3572, 3613
Zero-point energy: 195.8 kcal/mol
Entropy at 298.15 K (vibrations below 60 cm^-1 counted as 60): 541.6 J/(mol K)
Rotational constants (GHz): 0.642, 0.311, 0.247

C[C@H](c1ccccn1)[C@]1(C)CC[C@@H](S(N)(=O)=O)N1, C12H19N3O2S

Vibrational wavenumbers, cm⁻¹: 27, 49, 56, 73, 90, 109, 158, 183, 200, 216, 235, 241, 252, 262, 310, 318, 348, 383, 390, 412, 424, 437, 469, 520, 548, 556, 599, 617, 646, 663, 672, 736, 761, 789, 808, 814, 862, 884, 903, 906, 934, 945, 966, 984, 996, 1006, 1013, 1016, 1054, 1070, 1082, 1089, 1097, 1105, 1131, 1135, 1167, 1181, 1199, 1203, 1229, 1249, 1264, 1271, 1291, 1313, 1322, 1340, 1354, 1364, 1386, 1394, 1412, 1416, 1471, 1484, 1495, 1500, 1504, 1506, 1512, 1518, 1533, 1578, 1618, 1641, 3034, 3038, 3048, 3050, 3068, 3078, 3102, 3120, 3123, 3137, 3140, 3147, 3174, 3186, 3200, 3215, 3496, 3530, 3645
Zero-point energy: 195.6 kcal/mol
Entropy at 298.15 K (vibrations below 60 cm^-1 counted as 60): 556.8 J/(mol K)
Rotational constants (GHz): 0.737, 0.236, 0.217

C[C@H](c1ccccn1)[C@@]1(C)CC[C@@H](S(N)(=O)=O)N1, C12H19N3O2S

Vibrational wavenumbers, cm⁻¹: 35, 41, 60, 62, 90, 139, 175, 194, 223, 231, 245, 249, 270, 283, 304, 320, 338, 359, 392, 409, 431, 447, 484, 524, 539, 558, 603, 613, 624, 643, 672, 726, 760, 772, 807, 809, 828, 870, 895, 905, 927, 951, 954, 980, 982, 1000, 1012, 1018, 1035, 1062, 1073, 1087, 1098, 1113, 1122, 1136, 1165, 1183, 1190, 1207, 1230, 1239, 1260, 1270, 1290, 1311, 1322, 1333, 1348, 1352, 1385, 1404, 1408, 1411, 1441, 1470, 1484, 1497, 1500, 1501, 1508, 1513, 1515, 1590, 1618, 1640, 3026, 3032, 3047, 3060, 3074, 3078, 3106, 3122, 3122, 3125, 3137, 3145, 3168, 3184, 3198, 3213, 3521, 3586, 3640
Zero-point energy: 195.4 kcal/mol
Entropy at 298.15 K (vibrations below 60 cm^-1 counted as 60): 552.7 J/(mol K)
Rotational constants (GHz): 0.881, 0.219, 0.206

C[C@H](c1ccccn1)[C@H]1CC[C@@H]2C[C@@H]21, C13H17N

Vibrational wavenumbers, cm⁻¹: 54, 69, 88, 153, 194, 224, 233, 252, 294, 318, 375, 409, 427, 480, 561, 613, 630, 643, 725, 753, 759, 794, 818, 823, 834, 877, 887, 903, 936, 972, 980, 1001, 1010, 1011, 1016, 1041, 1049, 1065, 1069, 1082, 1096, 1105, 1112, 1140, 1148, 1166, 1189, 1208, 1228, 1238, 1274, 1280, 1297, 1320, 1334, 1337, 1350, 1375, 1394, 1407, 1414, 1470, 1490, 1496, 1499, 1503, 1514, 1516, 1616, 1639, 3021, 3028, 3043, 3047, 3066, 3089, 3115, 3117, 3134, 3136, 3162, 3169, 3182, 3185, 3199, 3212, 3225
Zero-point energy: 171.1 kcal/mol
Entropy at 298.15 K (vibrations below 60 cm^-1 counted as 60): 449.5 J/(mol K)
Rotational constants (GHz): 1.107, 0.611, 0.511

C[C@H](c1ccccn1)[C@H]1CCC[C@H](CCO)C1, C15H23NO

Vibrational wavenumbers, cm⁻¹: 19, 29, 40, 60, 95, 110, 152, 182, 204, 224, 243, 258, 267, 305, 320, 341, 377, 407, 413, 432, 466, 510, 553, 562, 621, 626, 645, 757, 760, 797, 807, 820, 839, 880, 896, 903, 916, 939, 945, 980, 982, 1007, 1010, 1026, 1032, 1059, 1065, 1072, 1074, 1092, 1110, 1120, 1128, 1130, 1143, 1164, 1169, 1199, 1213, 1238, 1252, 1267, 1281, 1298, 1305, 1320, 1330, 1340, 1358, 1370, 1377, 1379, 1387, 1389, 1392, 1406, 1409, 1420, 1424, 1470, 1479, 1484, 1489, 1499, 1502, 1508, 1509, 1514, 1526, 1618, 1639, 2994, 3000, 3006, 3013, 3020, 3022, 3028, 3035, 3040, 3046, 3068, 3070, 3072, 3076, 3080, 3104, 3113, 3130, 3168, 3184, 3197, 3211, 3838
Zero-point energy: 224.7 kcal/mol
Entropy at 298.15 K (vibrations below 60 cm^-1 counted as 60): 541.7 J/(mol K)
Rotational constants (GHz): 1.052, 0.212, 0.207

C[C@H](c1ccccn1)[C@H]1CCC[C@@H](CCO)C1, C15H23NO

Vibrational wavenumbers, cm⁻¹: 26, 31, 42, 56, 93, 119, 150, 172, 196, 219, 229, 245, 274, 287, 311, 344, 396, 411, 412, 426, 433, 486, 526, 560, 581, 624, 643, 759, 782, 798, 808, 825, 849, 886, 898, 903, 916, 948, 960, 976, 981, 1006, 1010, 1017, 1048, 1058, 1071, 1078, 1094, 1104, 1110, 1118, 1126, 1144, 1146, 1163, 1166, 1198, 1220, 1247, 1252, 1267, 1280, 1301, 1305, 1318, 1320, 1347, 1354, 1359, 1374, 1384, 1385, 1389, 1397, 1404, 1406, 1415, 1425, 1470, 1478, 1486, 1486, 1493, 1502, 1505, 1508, 1514, 1524, 1618, 1639, 2982, 2994, 2997, 2998, 3010, 3019, 3021, 3023, 3027, 3039, 3044, 3069, 3071, 3074, 3078, 3108, 3113, 3130, 3168, 3182, 3197, 3212, 3839
Zero-point energy: 224.5 kcal/mol
Entropy at 298.15 K (vibrations below 60 cm^-1 counted as 60): 544.5 J/(mol K)
Rotational constants (GHz): 1.159, 0.196, 0.189